A distorted molecule, computed forces (eV/Å, ±0.009) and positions (Å). Atoms in the order of the SMILES, hydrogens last

# C=C(C#N)/C=C/[S@](C)=O

Energy above the relaxed shape: 0.360 eV

Forces:
C1 -2.400 0.965 -5.846
C2 0.837 -2.150 1.976
C3 -0.065 0.129 -0.153
N4 0.023 0.068 0.057
C5 0.110 -0.451 0.268
C6 0.022 0.043 0.055
S7 0.005 -0.030 -0.010
C8 -0.011 0.004 0.022
O9 -0.006 0.013 -0.004
H10 0.988 -0.001 2.420
H11 0.487 1.416 1.227
H12 -0.005 -0.001 -0.010
H13 0.002 0.001 0.003
H14 -0.001 0.001 -0.010
H15 0.008 -0.006 0.001
H16 0.002 0.001 -0.002

Positions:
C1 -0.474 1.860 -2.284
C2 -0.252 0.695 -1.775
C3 -0.520 -0.545 -2.455
N4 -0.720 -1.569 -2.958
C5 0.298 0.610 -0.425
C6 0.563 -0.537 0.204
S7 1.283 -0.473 1.823
C8 -0.078 -1.308 2.652
O9 1.255 0.941 2.257
H10 -0.924 1.897 -3.381
H11 -0.316 2.794 -1.874
H12 0.494 1.541 0.095
H13 0.422 -1.517 -0.237
H14 0.188 -1.373 3.704
H15 -0.977 -0.711 2.518
H16 -0.199 -2.305 2.233

Bond to hydrogen, length, relaxed length, force on H away from its neighbour:
C1–H10 1.186 1.078 -2.613
C1–H11 1.032 1.080 1.843
C5–H12 1.084 1.084 -0.007
C6–H13 1.084 1.084 -0.002
C8–H14 1.087 1.087 -0.010
C8–H15 1.087 1.087 -0.010
C8–H16 1.088 1.088 0.000